**Vibrations (calculated, isolated molecules, harmonic)**

**COc1ccc(/N=N/c2nn[nH]n2)c(C(=O)C#N)c1, C10H7N7O2**

Frequencies (harmonic, cm-1): 30, 37, 49, 54, 90, 107, 135, 153, 184, 188, 206, 258, 271, 290, 317, 372, 406, 418, 439, 486, 496, 540, 587, 596, 604, 659, 697, 710, 735, 754, 776, 787, 855, 872, 891, 942, 987, 1032, 1045, 1064, 1072, 1104, 1128, 1182, 1206, 1220, 1234, 1242, 1270, 1280, 1314, 1360, 1376, 1444, 1469, 1483, 1507, 1509, 1516, 1525, 1544, 1618, 1648, 1734, 2267, 3032, 3106, 3171, 3205, 3219, 3223, 3656
Zero-point energy: 111.5 kcal/mol
Entropy at 298.15 K (vibrations below 60 cm^-1 counted as 60): 542.2 J/(mol K)
Rotational constants (GHz): 0.910, 0.205, 0.179

**COc1ccc(NC(=O)Nc2nnno2)s1, C7H7N5O3S**

Frequencies (harmonic, cm-1): 26, 46, 72, 76, 100, 112, 148, 195, 221, 246, 271, 310, 353, 353, 406, 445, 514, 522, 532, 561, 596, 635, 666, 668, 720, 740, 755, 767, 772, 797, 833, 852, 1014, 1023, 1043, 1048, 1075, 1141, 1184, 1214, 1233, 1256, 1274, 1316, 1332, 1375, 1461, 1473, 1501, 1516, 1532, 1549, 1599, 1634, 1655, 1789, 3025, 3094, 3168, 3212, 3243, 3479, 3636
Zero-point energy: 99.2 kcal/mol
Entropy at 298.15 K (vibrations below 60 cm^-1 counted as 60): 507.0 J/(mol K)
Rotational constants (GHz): 1.658, 0.196, 0.175

**COc1ccc(NCC(N)=O)cc1[C@@H](C)CNc1nnno1, C13H18N6O3**

Frequencies (harmonic, cm-1): 31, 34, 42, 49, 64, 74, 87, 94, 101, 150, 151, 192, 216, 229, 249, 262, 278, 289, 306, 322, 369, 394, 395, 408, 441, 461, 490, 504, 527, 534, 541, 557, 580, 610, 624, 649, 663, 667, 693, 714, 744, 768, 770, 783, 817, 873, 887, 902, 939, 944, 951, 1012, 1025, 1029, 1058, 1078, 1085, 1102, 1111, 1121, 1134, 1155, 1175, 1185, 1202, 1216, 1252, 1259, 1267, 1306, 1313, 1334, 1342, 1354, 1378, 1390, 1401, 1403, 1420, 1442, 1455, 1479, 1488, 1493, 1504, 1508, 1510, 1513, 1519, 1522, 1552, 1604, 1641, 1654, 1670, 1764, 3024, 3030, 3039, 3063, 3066, 3098, 3105, 3110, 3122, 3126, 3152, 3177, 3200, 3224, 3586, 3587, 3610, 3721
Zero-point energy: 202.8 kcal/mol
Entropy at 298.15 K (vibrations below 60 cm^-1 counted as 60): 627.5 J/(mol K)
Rotational constants (GHz): 0.396, 0.247, 0.235

**COc1ccc(NC[C@@H]2CCC[C@@H]3[C@@H](CN)CC[C@H]23)cc1, C18H28N2O**

Frequencies (harmonic, cm-1): 14, 25, 34, 42, 83, 110, 117, 121, 149, 164, 200, 210, 230, 249, 257, 274, 296, 315, 327, 373, 398, 404, 424, 427, 439, 479, 502, 519, 527, 565, 571, 601, 623, 649, 678, 722, 748, 792, 809, 822, 834, 836, 844, 870, 880, 899, 910, 920, 926, 956, 965, 972, 978, 1009, 1022, 1025, 1045, 1052, 1077, 1080, 1089, 1105, 1114, 1121, 1128, 1147, 1160, 1164, 1183, 1184, 1196, 1212, 1216, 1232, 1243, 1257, 1274, 1278, 1283, 1288, 1300, 1315, 1320, 1325, 1333, 1337, 1343, 1355, 1361, 1375, 1379, 1384, 1393, 1401, 1407, 1413, 1424, 1442, 1479, 1487, 1491, 1496, 1501, 1505, 1506, 1514, 1515, 1517, 1525, 1556, 1639, 1657, 1674, 2974, 2996, 3008, 3008, 3014, 3014, 3017, 3019, 3032, 3036, 3044, 3050, 3054, 3057, 3068, 3074, 3079, 3081, 3082, 3099, 3152, 3163, 3194, 3203, 3217, 3501, 3586, 3589
Zero-point energy: 276.4 kcal/mol
Entropy at 298.15 K (vibrations below 60 cm^-1 counted as 60): 605.0 J/(mol K)
Rotational constants (GHz): 0.441, 0.165, 0.149

**COc1ccc(NC[C@@H]2CCC[C@@H]3[C@H](CN)CC[C@H]23)cc1, C18H28N2O**

Frequencies (harmonic, cm-1): 19, 32, 38, 72, 79, 94, 106, 130, 144, 167, 188, 202, 229, 243, 244, 259, 265, 300, 323, 366, 388, 412, 424, 427, 437, 472, 506, 528, 546, 562, 577, 609, 622, 630, 649, 720, 777, 795, 806, 816, 834, 841, 855, 862, 883, 909, 919, 920, 946, 954, 960, 974, 992, 1008, 1025, 1036, 1045, 1067, 1073, 1086, 1097, 1105, 1117, 1121, 1131, 1135, 1165, 1183, 1188, 1192, 1196, 1213, 1216, 1234, 1250, 1264, 1270, 1281, 1283, 1288, 1289, 1300, 1315, 1321, 1331, 1338, 1352, 1356, 1359, 1372, 1382, 1384, 1392, 1396, 1411, 1419, 1434, 1442, 1479, 1490, 1491, 1496, 1503, 1505, 1515, 1520, 1520, 1524, 1525, 1558, 1638, 1658, 1675, 2958, 2972, 2974, 2992, 3011, 3015, 3016, 3019, 3026, 3039, 3049, 3050, 3055, 3064, 3065, 3074, 3079, 3081, 3086, 3107, 3153, 3168, 3201, 3203, 3219, 3496, 3566, 3582
Zero-point energy: 276.4 kcal/mol
Entropy at 298.15 K (vibrations below 60 cm^-1 counted as 60): 609.3 J/(mol K)
Rotational constants (GHz): 0.829, 0.104, 0.099